**Calculated vibrations (gas phase, harmonic)**

CC(=O)O/C=N/C(=O)CC(F)F, C6H7F2NO3:

Harmonic vibrations (cm^-1): 23, 31, 53, 88, 98, 103, 140, 167, 239, 263, 288, 364, 424, 476, 541, 558, 587, 611, 660, 718, 879, 910, 989, 1012, 1022, 1073, 1076, 1095, 1145, 1165, 1218, 1232, 1252, 1344, 1383, 1404, 1413, 1446, 1463, 1478, 1485, 1712, 1770, 1848, 3068, 3072, 3124, 3140, 3144, 3164, 3189
Zero-point energy: 84.6 kcal/mol
Entropy at 298.15 K (vibrations below 60 cm^-1 counted as 60): 475.3 J/(mol K)
Rotational constants (GHz): 2.808, 0.304, 0.297

CC(=O)O/C=N\C(=O)CC(F)F, C6H7F2NO3:

Harmonic vibrations (cm^-1): 13, 24, 34, 83, 91, 98, 118, 165, 218, 293, 363, 396, 435, 493, 558, 569, 587, 636, 682, 695, 884, 906, 967, 978, 1010, 1057, 1073, 1106, 1116, 1153, 1185, 1225, 1244, 1333, 1387, 1404, 1414, 1442, 1462, 1477, 1484, 1748, 1786, 1844, 3068, 3075, 3130, 3143, 3144, 3189, 3223
Zero-point energy: 84.6 kcal/mol
Entropy at 298.15 K (vibrations below 60 cm^-1 counted as 60): 474.5 J/(mol K)
Rotational constants (GHz): 1.468, 0.522, 0.434